## Conformers of CC[C@@](N)(O)CCCO, computed (gas phase, atoms numbered as in the SMILES, hydrogens last, from a machine-learned potential, ±0.4 kJ/mol)

| conformer | shape | relative energy (kJ/mol) |
| --- | --- | --- |
| 1 | C1-C2-C3-N4 -56°; C2-C3-N4-H15 56°; C2-C3-O5-H17 -178°; C2-C3-C6-C7 -153°; C3-C6-C7-C8 -63°; hydrogen bond O5-H···O9 2.04 Å; hydrogen bond O9-H···N4 1.88 Å | 0.00 |
| 2 | C1-C2-C3-N4 177°; C2-C3-N4-H15 49°; C2-C3-O5-H17 -56°; C2-C3-C6-C7 162°; C3-C6-C7-C8 67°; hydrogen bond O9-H···O5 1.87 Å | 7.68 |
| 3 | C1-C2-C3-N4 57°; C2-C3-N4-H15 173°; C2-C3-O5-H17 -175°; C2-C3-C6-C7 173°; C3-C6-C7-C8 67°; hydrogen bond O5-H···O9 1.87 Å | 16.84 |
| 4 | C1-C2-C3-N4 59°; C2-C3-N4-H15 172°; C2-C3-O5-H17 110°; C2-C3-C6-C7 174°; C3-C6-C7-C8 58°; hydrogen bond O5-H···O9 2.03 Å | 19.58 |
| 5 | C1-C2-C3-N4 39°; C2-C3-N4-H15 52°; C2-C3-O5-H17 61°; C2-C3-C6-C7 57°; C3-C6-C7-C8 73°; hydrogen bond O9-H···N4 1.91 Å | 20.04 |